Computed vibrations (gas phase, harmonic)

O/N=C(\CC(F)F)c1ccc(C(F)(F)F)cc1, C10H8F5NO:

Harmonic vibrations (cm^-1): 6, 37, 49, 57, 73, 130, 139, 177, 213, 232, 286, 325, 357, 380, 404, 412, 444, 461, 469, 486, 520, 573, 586, 605, 629, 651, 692, 757, 781, 831, 857, 866, 907, 957, 983, 998, 1036, 1050, 1087, 1104, 1115, 1136, 1148, 1179, 1208, 1212, 1240, 1301, 1323, 1342, 1348, 1360, 1406, 1416, 1435, 1441, 1481, 1562, 1618, 1665, 1677, 3084, 3133, 3149, 3205, 3206, 3219, 3221, 3840
Zero-point energy: 456.3 kJ/mol
Entropy at 298.15 K (vibrations below 60 cm^-1 counted as 60): 523.4 J/(mol K)
Rotational constants (GHz): 1.033, 0.194, 0.172

O=CC(Cc1ccccc1)Cc1ccccc1, C16H16O:

Harmonic vibrations (cm^-1): 17, 21, 62, 68, 79, 102, 140, 193, 204, 259, 300, 346, 383, 411, 414, 445, 484, 492, 558, 612, 627, 629, 674, 711, 712, 742, 759, 797, 825, 854, 858, 861, 877, 904, 930, 940, 988, 989, 1005, 1006, 1017, 1019, 1026, 1050, 1051, 1060, 1093, 1110, 1135, 1172, 1173, 1186, 1201, 1205, 1226, 1234, 1238, 1288, 1312, 1329, 1337, 1360, 1362, 1380, 1402, 1421, 1482, 1483, 1491, 1494, 1534, 1536, 1632, 1632, 1654, 1655, 1779, 2894, 2994, 3030, 3053, 3093, 3098, 3164, 3174, 3175, 3177, 3186, 3188, 3193, 3197, 3207, 3208
Zero-point energy: 724.1 kJ/mol
Entropy at 298.15 K (vibrations below 60 cm^-1 counted as 60): 512.8 J/(mol K)
Rotational constants (GHz): 0.658, 0.367, 0.264

C=Cc1ccc2c(Cc3ccccc3)c[nH]c2c1, C17H15N:

Harmonic vibrations (cm^-1): 18, 24, 42, 52, 117, 142, 205, 208, 250, 276, 294, 320, 383, 404, 411, 430, 444, 478, 551, 558, 576, 609, 628, 646, 690, 708, 712, 748, 770, 779, 795, 822, 825, 836, 861, 871, 911, 915, 950, 956, 967, 989, 1005, 1015, 1019, 1042, 1050, 1086, 1100, 1105, 1166, 1172, 1180, 1198, 1209, 1220, 1256, 1281, 1307, 1329, 1333, 1347, 1364, 1375, 1380, 1432, 1463, 1476, 1489, 1497, 1532, 1534, 1598, 1619, 1633, 1653, 1674, 1679, 3025, 3063, 3146, 3159, 3166, 3174, 3176, 3182, 3185, 3194, 3202, 3206, 3246, 3251, 3695
Zero-point energy: 712.1 kJ/mol
Entropy at 298.15 K (vibrations below 60 cm^-1 counted as 60): 511.7 J/(mol K)
Rotational constants (GHz): 0.721, 0.255, 0.209

CC(C)(C)[C@H]1CC[C@H]2CCC[C@H]2C1, C13H24:

Harmonic vibrations (cm^-1): 21, 76, 93, 165, 177, 205, 237, 264, 269, 275, 306, 333, 356, 373, 389, 419, 450, 483, 521, 584, 618, 668, 771, 788, 800, 844, 875, 898, 908, 920, 942, 948, 950, 952, 957, 1001, 1023, 1034, 1040, 1044, 1064, 1074, 1097, 1120, 1144, 1173, 1196, 1200, 1230, 1239, 1257, 1266, 1281, 1288, 1293, 1303, 1323, 1329, 1338, 1341, 1363, 1376, 1380, 1392, 1397, 1402, 1403, 1406, 1429, 1486, 1489, 1489, 1492, 1493, 1496, 1498, 1508, 1513, 1517, 1523, 1528, 2968, 3010, 3020, 3023, 3025, 3026, 3030, 3032, 3035, 3044, 3051, 3061, 3064, 3081, 3082, 3089, 3092, 3093, 3098, 3102, 3112, 3113, 3116, 3117
Zero-point energy: 912.7 kJ/mol
Entropy at 298.15 K (vibrations below 60 cm^-1 counted as 60): 468.3 J/(mol K)
Rotational constants (GHz): 1.463, 0.506, 0.454

O=C(Nc1ccc2c(c1)ncc1cnccc12)c1ccsn1, C16H10N4OS:

Harmonic vibrations (cm^-1): 23, 28, 59, 66, 92, 111, 138, 174, 220, 224, 229, 265, 334, 345, 397, 426, 442, 468, 486, 487, 511, 542, 561, 577, 607, 616, 665, 667, 668, 720, 739, 743, 751, 791, 801, 806, 831, 838, 861, 868, 882, 893, 903, 922, 938, 944, 970, 989, 992, 1000, 1033, 1066, 1078, 1134, 1161, 1170, 1208, 1224, 1260, 1278, 1299, 1322, 1327, 1352, 1365, 1378, 1413, 1434, 1448, 1458, 1483, 1512, 1525, 1564, 1590, 1624, 1627, 1660, 1668, 1750, 3141, 3153, 3182, 3187, 3195, 3212, 3244, 3254, 3261, 3572
Zero-point energy: 612.6 kJ/mol
Entropy at 298.15 K (vibrations below 60 cm^-1 counted as 60): 547.2 J/(mol K)
Rotational constants (GHz): 1.066, 0.093, 0.086

C=C[C@H]1CCC[C@@H](N)O1, C7H13NO:

Harmonic vibrations (cm^-1): 87, 145, 164, 203, 281, 314, 355, 384, 432, 446, 516, 556, 587, 664, 834, 848, 877, 910, 935, 940, 947, 1012, 1026, 1037, 1060, 1070, 1108, 1164, 1170, 1198, 1230, 1272, 1303, 1316, 1333, 1347, 1368, 1385, 1388, 1409, 1447, 1457, 1478, 1486, 1503, 1671, 1697, 2937, 2990, 3025, 3034, 3037, 3085, 3091, 3104, 3152, 3165, 3255, 3507, 3593
Zero-point energy: 516.4 kJ/mol
Entropy at 298.15 K (vibrations below 60 cm^-1 counted as 60): 381.4 J/(mol K)
Rotational constants (GHz): 2.426, 1.348, 0.932